Proton affinities, computed (gas phase, 298.15 K, machine-learned potential, ±2 kJ/mol)

CC(=O)ONCCC#N:

ion formed: atom, proton affinity (kJ/mol)
CC(=O)O[NH2+]CCC#N: N, 863.0
CC(=[OH+])ONCCC#N: O, 839.2
CC(=O)ONCCC#[NH+]: N, 805.6
CC(=O)[OH+]NCCC#N: O, 752.9

C#Cn1nnc(Br)c1Br:

C#Cn1n[nH+]c(Br)c1Br: N, 860.5
C#Cn1[nH+]nc(Br)c1Br: N, 820.8

Cc1ccnn1CCc1cccnc1:

Cc1ccnn1CCc1ccc[nH+]c1: N, 957.1
Cc1cc[nH+]n1CCc1cccnc1: N, 937.3

CC(C)(CC=NO)C1CCC1CCc1c[nH]nn1:

CC(C)(CC=NO)C1CCC1CCc1c[nH]n[nH+]1: N, 969.2
CC(C)(CC=[NH+]O)C1CCC1CCc1c[nH]nn1: N, 951.8
CC(C)(CC=NO)C1CCC1CCc1c[nH][nH+]n1: N, 889.7

COC(=O)C(O)C(=O)OCCN:

COC(=O)C(O)C(=O)OCC[NH3+]: N, 955.8
COC(=O)C(O)C(=[OH+])OCCN: O, 871.4

C=Cc1ccccc1C#N:

C=Cc1ccccc1C#[NH+]: N, 819.1

CCc1cnccc1N(C)C:

CCc1c[nH+]ccc1N(C)C: N, 1002.3
CCc1cnccc1[NH+](C)C: N, 928.9